# Geometry and vibrations (calculated, gas phase, Å, at the energy minimum)

## OC(O)(Br)COc1ccccc1, C8H9BrO3

21
C8H9BrO3
C 1.0285 -1.7720 0.1502
O -3.2946 0.1457 0.8515
C 1.2215 0.3654 -0.9616
C -1.1628 1.1102 0.2828
C 0.5285 -0.5001 -0.1237
H 2.6101 -3.1613 -0.2011
H 3.8657 -1.6353 -1.7016
H -1.4288 1.2742 -0.7651
O -0.6585 -0.1890 0.4796
O -3.0537 2.3709 0.7865
H -3.8856 2.4105 1.2693
H -2.7827 -0.6668 0.9415
Br -1.9434 1.1790 3.0410
H -0.4626 1.8742 0.6186
C 2.4255 -0.0559 -1.5258
H 0.4715 -2.4203 0.8109
C 2.9321 -1.3186 -1.2609
C 2.2250 -2.1753 -0.4186
C -2.4451 1.1938 1.0860
H 0.8457 1.3525 -1.1826
H 2.9637 0.6184 -2.1767

Vibrational wavenumbers, cm⁻¹: 28, 41, 97, 116, 196, 237, 261, 290, 318, 345, 376, 419, 420, 508, 516, 539, 622, 631, 638, 702, 764, 830, 843, 900, 923, 978, 999, 1016, 1045, 1072, 1100, 1107, 1129, 1172, 1192, 1197, 1264, 1286, 1326, 1350, 1360, 1388, 1480, 1494, 1507, 1536, 1641, 1653, 3033, 3108, 3187, 3194, 3206, 3213, 3220, 3781, 3811
Zero-point energy: 422 kJ/mol
Entropy at 298.15 K (vibrations below 60 cm^-1 counted as 60): 450.1 J/(mol K)
Rotational constants (GHz): 1.562, 0.310, 0.291

## OC(O)(Br)Cc1ccco1, C6H7BrO3

17
C6H7BrO3
Br 0.5403 -2.4368 -0.8979
C -0.3785 0.2834 -1.1668
C -1.1295 0.3248 2.4625
H -0.2043 1.2796 -1.5807
O 0.8083 -0.6020 -2.9782
H -1.6801 0.2133 3.3789
C 0.8079 -0.5554 -1.6194
C 0.1501 0.7438 2.3459
H -1.2794 -0.1250 -1.6171
C -1.5880 0.0611 1.1301
C -0.5549 0.3445 0.3031
O 2.0256 -0.1046 -1.1829
H 1.6404 -0.9977 -3.2582
O 0.5241 0.7700 1.0327
H 0.8982 1.0516 3.0517
H -2.5531 -0.3046 0.8284
H 1.9728 0.0541 -0.2322

Vibrational wavenumbers, cm⁻¹: 43, 63, 130, 202, 268, 281, 331, 338, 362, 405, 456, 556, 606, 619, 652, 744, 774, 824, 881, 883, 902, 941, 979, 1033, 1096, 1110, 1158, 1177, 1228, 1244, 1287, 1327, 1378, 1422, 1461, 1469, 1556, 1658, 3050, 3142, 3262, 3273, 3296, 3760, 3804
Zero-point energy: 332 kJ/mol
Entropy at 298.15 K (vibrations below 60 cm^-1 counted as 60): 411.8 J/(mol K)
Rotational constants (GHz): 1.624, 0.671, 0.578

## OC(O)(CBr)c1ccccc1, C8H9BrO2

20
C8H9BrO2
H -1.8553 0.1187 -1.0359
C -0.0378 1.3578 0.5227
H 2.1063 -0.3307 0.5000
O -0.8330 2.2582 -0.2055
C 1.3801 -1.9582 -0.7040
H 2.2908 -2.5330 -0.6136
C -0.7758 1.1008 1.8313
H -0.3646 2.4451 -1.0243
H -0.2547 0.3481 2.4119
C 0.3157 -2.4528 -1.4497
C 1.2804 -0.7229 -0.0738
H 0.3956 -3.4133 -1.9384
C 0.1134 0.0289 -0.1950
C -0.8514 -1.7064 -1.5669
H 1.1379 2.6432 1.3117
Br -0.8547 2.6936 2.9421
C -0.9534 -0.4695 -0.9407
H -1.6812 -2.0851 -2.1465
O 1.2418 1.8749 0.7374
H -1.8002 0.8026 1.6372

Vibrational wavenumbers, cm⁻¹: 38, 77, 95, 177, 226, 243, 314, 358, 369, 412, 431, 488, 514, 573, 624, 626, 693, 715, 776, 785, 868, 880, 943, 963, 998, 1011, 1018, 1050, 1070, 1100, 1117, 1174, 1196, 1216, 1245, 1258, 1329, 1351, 1365, 1412, 1466, 1484, 1531, 1634, 1653, 3116, 3183, 3191, 3193, 3201, 3209, 3220, 3758, 3817
Zero-point energy: 411 kJ/mol
Entropy at 298.15 K (vibrations below 60 cm^-1 counted as 60): 426.4 J/(mol K)
Rotational constants (GHz): 2.189, 0.364, 0.354

## OC(O)(CBr)c1cccs1, C6H7BrO2S

17
C6H7BrO2S
Br -1.7000 2.4403 -2.3637
C 0.0499 -0.2369 0.3893
S 0.2237 0.3267 2.0010
H -2.6431 1.2826 -0.2887
H 0.3736 1.1154 -2.0054
H -1.8076 -1.3368 -1.0021
C -0.9944 0.3335 -0.5331
O -2.0580 0.7552 0.2694
C 1.0017 -1.1688 0.0761
H 2.6904 -2.1440 1.1263
O -1.3990 -0.6121 -1.4850
H 0.0547 2.2126 -0.6294
C 1.8809 -1.4320 1.1606
H 2.0657 -0.6927 3.2237
C -0.3723 1.4868 -1.3120
H 1.0562 -1.6448 -0.8909
C 1.5776 -0.6849 2.2639

Vibrational wavenumbers, cm⁻¹: 44, 78, 94, 171, 198, 260, 312, 359, 374, 440, 466, 509, 565, 584, 642, 681, 720, 755, 768, 858, 872, 882, 923, 933, 1054, 1076, 1096, 1111, 1181, 1245, 1259, 1269, 1357, 1388, 1413, 1463, 1482, 1575, 3119, 3196, 3216, 3229, 3253, 3750, 3814
Zero-point energy: 323 kJ/mol
Entropy at 298.15 K (vibrations below 60 cm^-1 counted as 60): 423.0 J/(mol K)
Rotational constants (GHz): 2.176, 0.386, 0.371